Geometry and vibrations, computed (gas phase, Å, at the energy minimum)

N[C@@H](C=O)C[N+](=O)[O-], C3H6N2O3

Frequencies (harmonic, cm-1): 44, 100, 131, 200, 260, 299, 370, 426, 552, 566, 596, 726, 834, 883, 916, 942, 992, 1115, 1144, 1219, 1274, 1320, 1368, 1383, 1405, 1425, 1462, 1608, 1666, 1783, 2939, 3049, 3107, 3179, 3521, 3613
Zero-point energy: 66.4 kcal/mol
Entropy at 298.15 K (vibrations below 60 cm^-1 counted as 60): 373.4 J/(mol K)
Rotational constants (GHz): 3.059, 1.664, 1.389

14
N[C@@H](C=O)C[N+](=O)[O-]
O 0.9455 -0.6940 1.5140
N 1.1362 0.6458 -1.0261
H -1.6970 0.3474 0.8194
N 0.1567 0.2179 1.7341
O -1.4004 -1.8963 -0.4481
H 1.8268 0.1407 -0.4865
H 0.4866 -1.9186 -1.1657
O -0.0094 0.7574 2.8102
H -0.6535 1.7841 0.6406
H -0.8806 0.5683 -1.4796
C -0.3783 -1.3520 -0.7770
H 1.3573 0.5334 -2.0045
C -0.6931 0.7012 0.5969
C -0.1968 0.1647 -0.7277

c1ccc(C[C@@H]2CCCCCN2)cc1, C13H19N

Frequencies (harmonic, cm-1): 36, 51, 60, 123, 137, 202, 238, 291, 312, 342, 360, 382, 412, 460, 484, 539, 580, 599, 629, 712, 752, 759, 774, 795, 830, 852, 862, 885, 920, 934, 950, 986, 989, 1005, 1017, 1020, 1049, 1051, 1072, 1087, 1104, 1118, 1161, 1172, 1182, 1199, 1202, 1232, 1235, 1246, 1276, 1298, 1313, 1324, 1335, 1358, 1367, 1373, 1381, 1387, 1399, 1400, 1430, 1475, 1483, 1488, 1490, 1493, 1503, 1506, 1520, 1532, 1632, 1654, 2908, 2963, 3014, 3020, 3026, 3039, 3040, 3061, 3064, 3069, 3076, 3087, 3091, 3168, 3171, 3185, 3194, 3206, 3523
Zero-point energy: 186.9 kcal/mol
Entropy at 298.15 K (vibrations below 60 cm^-1 counted as 60): 464.5 J/(mol K)
Rotational constants (GHz): 1.627, 0.344, 0.322

33
c1ccc(C[C@@H]2CCCCCN2)cc1
C 0.4642 3.1393 3.1840
H 2.1037 2.2939 0.3402
C 1.1163 0.8972 1.6302
C 0.5526 -2.0853 -0.7414
C 0.2041 -0.7934 -0.0141
C -0.5199 -2.6431 -1.6756
H -2.1863 -0.4705 -0.6588
H 1.7673 -1.1245 1.4103
C 0.0530 1.8693 3.5788
H 0.2135 4.0027 3.7839
H 2.2167 -0.0699 0.0726
C 0.3764 0.7607 2.8071
H 0.7962 -2.8338 0.0176
H 0.2440 -1.4082 -3.2419
H 0.0556 -0.2249 3.1207
C 1.4185 -0.3051 0.7792
C -1.5995 0.0853 -1.4029
C 1.5253 2.1740 1.2475
H -1.0937 -2.4165 -3.7429
H -0.5165 1.7440 4.4890
H -0.6032 -1.0161 0.7055
H -2.0613 1.0696 -1.4876
C 1.2022 3.2889 2.0167
H -0.1628 1.1400 -0.4437
H -0.2060 -3.6436 -1.9785
C -1.6949 -0.6183 -2.7534
H 1.5297 4.2707 1.7043
C -0.7285 -1.7901 -2.9274
N -0.2258 0.2566 -0.9326
H -1.4640 -2.7706 -1.1371
H -2.7234 -0.9690 -2.8727
H -1.5146 0.1038 -3.5513
H 1.4614 -1.9132 -1.3258